Vibrations, computed (gas phase, harmonic)

C[Si](C)(C)/C=N\C(=O)CC#N, C7H12N2OSi

Vibrational wavenumbers, cm⁻¹: 26, 51, 56, 102, 109, 144, 157, 170, 174, 189, 206, 214, 223, 300, 350, 390, 418, 487, 586, 634, 668, 688, 690, 710, 716, 771, 787, 810, 869, 876, 882, 930, 962, 975, 1189, 1244, 1290, 1293, 1300, 1304, 1382, 1453, 1457, 1462, 1465, 1469, 1473, 1484, 1666, 1756, 2303, 3029, 3030, 3031, 3046, 3075, 3110, 3112, 3114, 3116, 3124, 3128, 3142
Zero-point energy: 112.0 kcal/mol
Entropy at 298.15 K (vibrations below 60 cm^-1 counted as 60): 501.5 J/(mol K)
Rotational constants (GHz): 1.360, 0.706, 0.585

C[Si](C)(C)/C=N/C(=O)CC1CCC1, C10H19NOSi

Vibrational wavenumbers, cm⁻¹: 10, 23, 43, 55, 78, 94, 124, 134, 155, 160, 167, 178, 192, 197, 246, 256, 292, 324, 377, 456, 564, 610, 636, 670, 681, 706, 706, 730, 758, 774, 790, 800, 860, 869, 877, 886, 906, 919, 937, 963, 974, 989, 1056, 1126, 1135, 1158, 1205, 1222, 1257, 1259, 1269, 1279, 1289, 1291, 1295, 1297, 1346, 1363, 1416, 1455, 1456, 1459, 1460, 1467, 1471, 1477, 1484, 1491, 1518, 1637, 1760, 2970, 3025, 3029, 3029, 3034, 3050, 3051, 3063, 3068, 3078, 3111, 3112, 3112, 3116, 3117, 3118, 3125, 3126, 3138
Zero-point energy: 170.2 kcal/mol
Entropy at 298.15 K (vibrations below 60 cm^-1 counted as 60): 559.6 J/(mol K)
Rotational constants (GHz): 1.852, 0.232, 0.225

C[Si](C)(C)/C=N\C(=O)CC1CCC1, C10H19NOSi

Vibrational wavenumbers, cm⁻¹: 28, 37, 51, 74, 92, 117, 137, 146, 159, 166, 174, 189, 208, 214, 226, 288, 325, 377, 399, 464, 585, 614, 642, 657, 686, 690, 707, 712, 766, 779, 788, 797, 852, 872, 873, 881, 897, 915, 937, 938, 968, 991, 1062, 1116, 1139, 1166, 1203, 1225, 1258, 1259, 1269, 1278, 1286, 1289, 1296, 1297, 1346, 1379, 1420, 1453, 1456, 1462, 1464, 1467, 1473, 1480, 1484, 1491, 1518, 1647, 1745, 3025, 3026, 3028, 3029, 3029, 3048, 3051, 3064, 3067, 3079, 3102, 3109, 3110, 3111, 3112, 3119, 3130, 3132, 3136
Zero-point energy: 170.6 kcal/mol
Entropy at 298.15 K (vibrations below 60 cm^-1 counted as 60): 546.4 J/(mol K)
Rotational constants (GHz): 1.359, 0.347, 0.324

C[Si](C)(C)/C=N/C(=O)COC(F)(F)F, C7H12F3NO2Si

Vibrational wavenumbers, cm⁻¹: 10, 26, 39, 64, 70, 76, 100, 136, 155, 164, 167, 188, 193, 228, 233, 270, 280, 317, 401, 444, 509, 550, 602, 621, 630, 665, 682, 688, 705, 710, 728, 764, 786, 838, 866, 869, 874, 891, 968, 1047, 1109, 1188, 1214, 1264, 1291, 1293, 1299, 1319, 1325, 1365, 1391, 1455, 1457, 1460, 1467, 1470, 1477, 1488, 1654, 1763, 2988, 3030, 3031, 3036, 3094, 3113, 3114, 3117, 3119, 3120, 3126, 3157
Zero-point energy: 119.2 kcal/mol
Entropy at 298.15 K (vibrations below 60 cm^-1 counted as 60): 565.4 J/(mol K)
Rotational constants (GHz): 0.921, 0.337, 0.287

C[Si](C)(C)/C=N\C(=O)COC(F)(F)F, C7H12F3NO2Si

Vibrational wavenumbers, cm⁻¹: 11, 12, 35, 56, 94, 107, 119, 149, 155, 162, 170, 191, 202, 210, 226, 245, 334, 387, 395, 439, 480, 586, 609, 625, 634, 667, 684, 689, 701, 712, 717, 768, 788, 825, 869, 874, 882, 901, 937, 1037, 1110, 1198, 1230, 1264, 1289, 1290, 1293, 1299, 1319, 1383, 1405, 1457, 1461, 1465, 1469, 1472, 1483, 1497, 1675, 1753, 3029, 3030, 3031, 3039, 3070, 3111, 3112, 3114, 3115, 3123, 3129, 3143
Zero-point energy: 119.4 kcal/mol
Entropy at 298.15 K (vibrations below 60 cm^-1 counted as 60): 556.8 J/(mol K)
Rotational constants (GHz): 1.014, 0.325, 0.290

C[Si](C)(C)CC(=O)/N=C/B(O)O, C6H14BNO3Si

Vibrational wavenumbers, cm⁻¹: 20, 30, 38, 96, 108, 126, 147, 152, 161, 170, 173, 182, 216, 225, 247, 263, 358, 432, 501, 536, 572, 616, 661, 670, 682, 688, 699, 707, 723, 740, 798, 827, 856, 868, 877, 892, 897, 994, 1026, 1060, 1089, 1148, 1251, 1291, 1294, 1300, 1319, 1403, 1449, 1456, 1458, 1460, 1469, 1470, 1476, 1481, 1663, 1750, 3028, 3028, 3030, 3056, 3060, 3110, 3112, 3113, 3114, 3116, 3120, 3124, 3788, 3856
Zero-point energy: 128.5 kcal/mol
Entropy at 298.15 K (vibrations below 60 cm^-1 counted as 60): 533.5 J/(mol K)
Rotational constants (GHz): 1.578, 0.347, 0.316